Computed tautomeric equilibria (gas phase, 298.15 K, ±0.014 eV)

tautomer A: tautomer B, ΔH (A to B) (eV), ΔG (A to B) (eV)
NNc1cnn[nH]1: NNc1c[nH]nn1, -0.044, -0.045
NNc1cn[nH]n1: NNc1c[nH]nn1, 0.187, 0.188
NN=c1cn[nH][nH]1: NNc1c[nH]nn1, -0.609, -0.625
N=NC1=CNNN1: NNc1c[nH]nn1, -1.896, -1.911
CCc1ccc(=S)[nH]n1: CCc1ccc(S)nn1, 0.220, 0.202
C=C(C)C=C(O)SC: C=C(C)CC(=O)SC, -0.729, -0.745
N=C(S)NS: NC(=S)NS, -0.580, -0.567
NC(S)=NS: NC(=S)NS, -0.439, -0.422